**Reaction enthalpies from bond strengths (calculated, gas phase, 298.15 K, bond dissociation enthalpies in kJ/mol, machine-learned potential, ±2 kJ/mol)**

C#CCC1CCC(S)C1 + Cl -> C#CCCl + SC1CCCC1
Broken: C-C in C#CCC1CCC(S)C1 317.4, Cl-H in Cl 431.1
Formed: C-Cl in C#CCCl 291.3, C-H in SC1CCCC1 403.0
ΔH = 748.5 - 694.3 = 54.2 kJ/mol

CN=C(CCCl)OC + [H][H] -> CN=COC + CCCl
Broken: C-C in CN=C(CCCl)OC 387.7, H-H in [H][H] 435.4
Formed: C-H in CN=COC 428.4, C-H in CCCl 424.7
ΔH = 823.1 - 853.1 = -30.0 kJ/mol

N#CCCO + ClCl -> Cl + N#CCC(O)Cl
Broken: H-C in N#CCCO 403.6, Cl-Cl in ClCl 242.0
Formed: H-Cl in Cl 431.1, C-Cl in N#CCC(O)Cl 345.3
ΔH = 645.6 - 776.4 = -130.8 kJ/mol

CC(=O)OC1C=CNC=C1 + CCl -> C + CC(=O)OC1(Cl)C=CNC=C1
Broken: H-C in CC(=O)OC1C=CNC=C1 334.0, C-Cl in CCl 349.7
Formed: H-C in C 438.0, C-Cl in CC(=O)OC1(Cl)C=CNC=C1 268.9
ΔH = 683.7 - 706.9 = -23.2 kJ/mol